Tautomeric equilibria, computed (isolated molecules, 298.15 K, from a machine-learned potential, ±0.5 kcal/mol)

tautomer A: tautomer B; ΔH (A to B) (kcal/mol); ΔG (A to B) (kcal/mol)
CC(C)CNC(=O)CC(N)=O: CC(C)CN=C(O)CC(=N)O; 27.5; 28.0
CC(C)CNC(=O)CC(N)=O: CC(C)CNC(O)=CC(=N)O; 23.1; 23.8
CC(C)CNC(=O)CC(N)=O: CC(C)CNC(=O)C=C(N)O; 8.4; 9.1
CC(C)CNC(=O)CC(N)=O: CC(C)CNC(=O)CC(=N)O; 12.2; 13.0
O=C(O)CCC(=NO)c1cccs1: O=NC(CCC(=O)O)c1cccs1; 19.9; 19.6
O=C(O)CCC(=NO)c1cccs1: O=NC(CC=C(O)O)c1cccs1; 43.5; 43.1
O=C(O)CCC(=NO)c1cccs1: ON=C(CC=C(O)O)c1cccs1; 21.9; 22.7
NCc1ncccc1O: NCC1=NC=CCC1=O; 25.0; 23.0
CSC(N)C(=O)OCF: CSC(N)=C(O)OCF; 20.3; 19.9
CSC(N)C(=O)OCF: CSC(=N)C(O)OCF; 13.5; 13.7
CCc1csc(C(C)=O)n1: C=C(O)c1nc(CC)cs1; 9.4; 10.3
NC(Cc1ccccc1)C(=O)OCCl: N=C(Cc1ccccc1)C(O)OCCl; 14.3; 14.8
NC(Cc1ccccc1)C(=O)OCCl: NC(=Cc1ccccc1)C(O)OCCl; 16.4; 16.8
NC(Cc1ccccc1)C(=O)OCCl: NC(Cc1ccccc1)=C(O)OCCl; 19.8; 19.9
C#CCCC(=O)ON=Cc1ccccc1: C#CCC=C(O)ON=Cc1ccccc1; 22.3; 22.4
FC(F)(F)c1nccc(S)n1: FC(F)(F)c1nccc(=S)[nH]1; 2.4; 2.8
FC(F)(F)c1nccc(S)n1: FC(F)(F)c1nc(=S)cc[nH]1; 11.7; 11.6
C#Cc1ccc(S)o1: C#CC1=CCC(=S)O1; 5.8; 6.2
CCc1ccnc(Cc2ccccc2)n1: CC=C1C=CN=C(Cc2ccccc2)N1; 15.7; 15.4
CCc1ccnc(Cc2ccccc2)n1: CCC1=CC=NC(=Cc2ccccc2)N1; 19.1; 19.0
CCc1ccnc(Cc2ccccc2)n1: CC=C1C=CNC(Cc2ccccc2)=N1; 17.0; 16.7
CCc1ccnc(Cc2ccccc2)n1: CCC1=NC(=Cc2ccccc2)NC=C1; 19.2; 19.0
COC(=O)CNS(=O)(=O)c1cccc(O)c1: COC(O)=CNS(=O)(=O)c1cccc(O)c1; 25.3; 25.0
COC(=O)CNS(=O)(=O)c1cccc(O)c1: COC(=O)CNS(=O)(=O)C1=CC=CC(=O)C1; 17.1; 16.5
COC(=O)CNS(=O)(=O)c1cccc(O)c1: COC(O)=CNS(=O)(=O)C1=CC=CC(=O)C1; 44.9; 43.4
COC(=O)C=NC(=O)CN: COC(=O)C=NC(O)C=N; 10.5; 10.9
COC(=O)C=NC(=O)CN: COC(=O)C=NC(O)=CN; 7.1; 7.0
COC(=O)C=NC(=O)CN: COC(O)=CNC(=O)C=N; 6.4; 7.2
COC(=O)C=NC(=O)CN: COC(=O)CN=C(O)C=N; 0.0; 0.8